Distorted molecules, calculated positions (Å), displacements from the relaxed shape (Å), forces (kcal/mol/Å, ±0.2) and work on the way back, half of force times distance (kcal/mol). Atoms in the order of the SMILES, hydrogens last

**COC(=O)/C=C\C=C/C=O**

Positions:
C1 -3.071 0.882 -2.159
O2 -1.581 0.786 -1.961
C3 -1.148 0.381 -0.938
O4 -1.847 0.030 -0.019
C5 0.330 0.381 -0.990
C6 1.150 -0.014 0.002
C7 0.741 -0.508 1.305
C8 1.586 -0.903 2.282
C9 3.051 -0.905 2.200
O10 3.752 -1.280 3.118
H11 -3.310 1.267 -3.143
H12 -3.461 1.534 -1.383
H13 -3.481 -0.115 -2.025
H14 0.756 0.731 -1.918
H15 2.210 0.048 -0.205
H16 -0.322 -0.556 1.485
H17 1.189 -1.257 3.223
H18 3.514 -0.552 1.266

Displacements:
C1 0.000 0.000 0.000
O2 0.059 -0.055 0.139
C3 0.000 0.000 0.000
O4 0.000 0.000 0.000
C5 0.000 0.000 0.000
C6 0.000 0.000 0.000
C7 0.000 0.000 0.000
C8 0.000 0.000 0.000
C9 0.000 0.000 0.000
O10 0.000 0.000 0.000
H11 0.000 0.000 0.000
H12 0.000 0.000 0.000
H13 0.000 0.000 0.000
H14 0.000 0.000 0.000
H15 0.000 0.000 0.000
H16 0.000 0.000 0.000
H17 0.000 0.000 0.000
H18 0.000 0.000 0.000

Forces:
C1 21.3 -9.7 24.0
O2 -118.2 93.9 -236.2
C3 71.7 -65.5 165.0
O4 -8.7 -14.6 37.9
C5 13.4 -5.3 12.9
C6 1.5 0.6 -1.6
C7 0.6 -0.1 0.1
C8 0.4 0.2 -0.6
C9 -0.6 -0.3 0.7
O10 0.2 0.2 -0.3
H11 16.0 0.4 -1.4
H12 1.3 -1.1 -0.6
H13 1.3 1.2 0.3
H14 0.4 0.1 -0.2
H15 0.3 -0.1 0.4
H16 -0.9 0.2 -0.6
H17 0.0 0.0 0.0
H18 0.0 -0.1 0.1

Work:
C1 0.0
O2 22.5
C3 0.0
O4 0.0
C5 0.0
C6 0.0
C7 0.0
C8 0.0
C9 0.0
O10 0.0
H11 0.0
H12 0.0
H13 0.0
H14 0.0
H15 0.0
H16 0.0
H17 0.0
H18 0.0

Sum of the work: 22.5 kcal/mol. Energy above the relaxed shape: 19.4 kcal/mol

**C=CC[C@H](Cl)CC(=O)OC**

Positions:
C1 -3.165 1.340 -0.467
C2 -2.032 1.913 -0.271
C3 -0.826 1.646 -1.177
C4 0.412 1.084 -0.551
Cl5 1.794 1.174 -1.543
C6 0.136 -0.380 -0.110
C7 1.143 -1.041 0.780
O8 1.615 -0.391 1.662
O9 1.460 -2.208 0.469
C10 2.476 -2.811 1.284
H11 -3.462 0.741 -1.369
H12 -4.066 1.492 0.200
H13 -1.791 2.484 0.585
H14 -1.066 1.062 -2.095
H15 -0.610 2.669 -1.533
H16 0.699 1.580 0.354
H17 -0.871 -0.421 0.397
H18 -0.041 -1.003 -1.027
H19 3.405 -2.223 1.175
H20 2.063 -2.869 2.371
H21 2.639 -3.757 0.878

Displacements:
C1 0.021 0.016 0.048
C2 -0.041 0.042 0.034
C3 -0.012 -0.058 0.039
C4 0.058 0.048 -0.048
Cl5 -0.007 0.090 0.028
C6 0.061 0.024 0.018
C7 -0.005 -0.084 0.007
O8 -0.036 -0.043 -0.021
O9 0.000 0.013 0.008
C10 0.020 -0.003 -0.023
H11 -0.086 0.032 0.017
H12 -0.060 0.011 0.030
H13 0.044 0.002 0.006
H14 0.027 -0.050 -0.005
H15 -0.131 -0.009 0.039
H16 0.060 -0.015 -0.033
H17 -0.006 0.022 -0.030
H18 -0.012 0.020 -0.010
H19 0.029 0.006 -0.083
H20 -0.044 -0.033 0.035
H21 0.028 0.052 -0.045

Forces:
C1 -114.3 -30.0 -10.2
C2 80.5 -22.6 -16.8
C3 -19.0 38.6 -28.2
C4 -28.8 -40.9 55.0
Cl5 31.6 1.1 -32.4
C6 -46.7 -21.6 -37.1
C7 -30.9 102.4 -10.8
O8 23.6 13.8 43.7
O9 20.6 -95.7 -26.6
C10 -12.5 33.8 46.8
H11 20.2 11.7 20.8
H12 29.4 0.4 -14.0
H13 -2.4 14.7 19.3
H14 -3.4 6.0 17.1
H15 9.8 -8.1 -4.6
H16 -2.9 14.5 11.6
H17 23.7 6.0 -4.8
H18 7.5 11.5 14.1
H19 -13.4 -4.2 12.4
H20 26.6 3.7 -43.4
H21 0.9 -35.3 -11.9

Work:
C1 1.7
C2 2.4
C3 1.6
C4 3.1
Cl5 0.5
C6 2.0
C7 4.3
O8 1.2
O9 0.7
C10 0.7
H11 0.5
H12 1.1
H13 0.0
H14 0.2
H15 0.7
H16 0.4
H17 -0.1
H18 0.0
H19 0.7
H20 1.4
H21 0.6

Sum of the work: 23.8 kcal/mol. Energy above the relaxed shape: 23.3 kcal/mol